## Proton affinities of CSCN(C)N=O, calculated (gas phase, 298.15 K, ±0.019 eV)

ion formed: atom, proton affinity (eV)
C[SH+]CN(C)N=O: S, 8.467